Bond lengths and angles, calculated (gas phase, atoms numbered as in the SMILES, hydrogens last):

CN(C)[C@]12CCOC[C@@H]1C[C@H]2CO

bond: length (Å)
C1-N2: 1.455
N2-C3: 1.454
N2-C4: 1.474
C4-C5: 1.527
C5-C6: 1.539
C6-O7: 1.428
O7-C8: 1.431
C8-C9: 1.510
C9-C10: 1.545
C10-C11: 1.565
C11-C12: 1.506
C12-O13: 1.423
C9-C4: 1.534
C11-C4: 1.570

angle: value (degrees)
C1-N2-C3: 108.0
C1-N2-C4: 111.4
C3-N2-C4: 117.5
N2-C4-C5: 107.6
N2-C4-C9: 115.4
N2-C4-C11: 112.7
C5-C4-C9: 105.4
C5-C4-C11: 127.3
C9-C4-C11: 86.6
C4-C5-C6: 106.1
C5-C6-O7: 114.8
C6-O7-C8: 114.6
O7-C8-C9: 104.6
C8-C9-C10: 138.9

CN(C)[C@]12CCS[C@H](Br)[C@H]1CCCC[C@H]2O

bond: length (Å)
C1-N2: 1.453
N2-C3: 1.454
N2-C4: 1.482
C4-C5: 1.537
C5-C6: 1.520
C6-S7: 1.801
S7-C8: 1.780
C8-Br9: 1.982
C8-C10: 1.538
C10-C11: 1.547
C11-C12: 1.525
C12-C13: 1.522
C13-C14: 1.527
C14-C15: 1.532
C15-O16: 1.430
C10-C4: 1.551
C15-C4: 1.572

angle: value (degrees)
C1-N2-C3: 108.3
C1-N2-C4: 116.1
C3-N2-C4: 116.3
N2-C4-C5: 107.9
N2-C4-C10: 109.4
N2-C4-C15: 109.9
C5-C4-C10: 109.1
C5-C4-C15: 108.8
C10-C4-C15: 111.6
C4-C5-C6: 113.4
C5-C6-S7: 111.0
C6-S7-C8: 98.0
S7-C8-Br9: 112.4
S7-C8-C10: 115.1

CN(C)[C@]12CCS[C@@H](Br)[C@H]1CCCC[C@H]2O

bond: length (Å)
C1-N2: 1.460
N2-C3: 1.455
N2-C4: 1.485
C4-C5: 1.537
C5-C6: 1.524
C6-S7: 1.812
S7-C8: 1.800
C8-Br9: 1.950
C8-C10: 1.529
C10-C11: 1.534
C11-C12: 1.528
C12-C13: 1.534
C13-C14: 1.527
C14-C15: 1.530
C15-O16: 1.428
C10-C4: 1.563
C15-C4: 1.554

angle: value (degrees)
C1-N2-C3: 107.7
C1-N2-C4: 119.0
C3-N2-C4: 115.2
N2-C4-C5: 109.6
N2-C4-C10: 106.6
N2-C4-C15: 111.1
C5-C4-C10: 109.6
C5-C4-C15: 110.0
C10-C4-C15: 109.9
C4-C5-C6: 114.8
C5-C6-S7: 112.4
C6-S7-C8: 94.2
S7-C8-Br9: 107.8
S7-C8-C10: 113.6

CN(C)[C@]12CCS[C@@H](Br)[C@H]1CCCC[C@@H]2O

bond: length (Å)
C1-N2: 1.455
N2-C3: 1.460
N2-C4: 1.477
C4-C5: 1.540
C5-C6: 1.521
C6-S7: 1.812
S7-C8: 1.799
C8-Br9: 1.950
C8-C10: 1.525
C10-C11: 1.537
C11-C12: 1.526
C12-C13: 1.524
C13-C14: 1.528
C14-C15: 1.534
C15-O16: 1.426
C10-C4: 1.556
C15-C4: 1.560

angle: value (degrees)
C1-N2-C3: 108.1
C1-N2-C4: 116.2
C3-N2-C4: 118.8
N2-C4-C5: 109.6
N2-C4-C10: 107.5
N2-C4-C15: 115.0
C5-C4-C10: 109.5
C5-C4-C15: 106.3
C10-C4-C15: 109.0
C4-C5-C6: 115.4
C5-C6-S7: 112.0
C6-S7-C8: 94.4
S7-C8-Br9: 107.7
S7-C8-C10: 113.9